## Calculated conformers (gas phase, atoms numbered as in the SMILES, hydrogens last, machine-learned potential, ±0.1 kcal/mol)

### CC#CC[P@H]C(C)(C)C

| conformer | shape | ΔE (kcal/mol) |
| --- | --- | --- |
| 1 | C3-C4-P5-C6 -72°; C4-P5-C6-C7 88° | 0.00 |
| 2 | C3-C4-P5-C6 170°; C4-P5-C6-C7 -172° | 0.57 |

### C=C(/C=C/N)c1ccc(C#N)cc1

| conformer | shape | ΔE (kcal/mol) |
| --- | --- | --- |
| 1 | C1-C2-C3-C4 170°; C3-C4-N5-H18 19°; C1-C2-C6-C7 123° | 0.00 |
| 2 | C1-C2-C3-C4 -37°; C3-C4-N5-H18 -158°; C1-C2-C6-C7 -34° | 1.42 |
| 3 | C1-C2-C3-C4 -32°; C3-C4-N5-H18 -158°; C1-C2-C6-C7 43° | 3.17 |
| 4 | C1-C2-C3-C4 -33°; C3-C4-N5-H18 15°; C1-C2-C6-C7 84° | 3.98 |

### C=C(/C=C\N)c1ccc(C#N)cc1

| conformer | shape | ΔE (kcal/mol) |
| --- | --- | --- |
| 1 | C1-C2-C3-C4 35°; C3-C4-N5-H18 19°; C1-C2-C6-C7 -145° | 0.00 |
| 2 | C1-C2-C3-C4 155°; C3-C4-N5-H18 -19°; C1-C2-C6-C7 -46° | 0.54 |

### NCc1ccccc1C(N)(N)NO

| conformer | shape | ΔE (kcal/mol) |
| --- | --- | --- |
| 1 | H14-N1-C2-C3 176°; N1-C2-C3-C4 -94°; C7-C8-C9-N10 -123°; C8-C9-N10-H22 61°; C8-C9-N11-H24 171°; hydrogen bond N11-H···N1 2.05 Å | 0.00 |
| 2 | H14-N1-C2-C3 102°; N1-C2-C3-C4 125°; C7-C8-C9-N10 18°; C8-C9-N10-H22 -174°; C8-C9-N11-H24 74°; hydrogen bond N11-H···N1 2.16 Å | 0.01 |
| 3 | H14-N1-C2-C3 168°; N1-C2-C3-C4 -83°; C7-C8-C9-N10 -101°; C8-C9-N10-H22 52°; C8-C9-N11-H24 -71° | 1.56 |
| 4 | H14-N1-C2-C3 -67°; N1-C2-C3-C4 89°; C7-C8-C9-N10 -131°; C8-C9-N10-H22 -87°; C8-C9-N11-H24 -54°; hydrogen bond N10-H···O13 2.14 Å | 1.95 |
| 5 | H14-N1-C2-C3 76°; N1-C2-C3-C4 81°; C7-C8-C9-N10 -3°; C8-C9-N10-H22 177°; C8-C9-N11-H24 -174° | 2.71 |

### CC(=O)OCC(=O)/C=C\CO

| conformer | shape | ΔE (kcal/mol) |
| --- | --- | --- |
| 1 | C1-C2-O4-C5 174°; C2-O4-C5-C6 -74°; O4-C5-C6-O7 -2°; C5-C6-C8-C9 -163°; C8-C9-C10-O11 -69°; hydrogen bond O11-H···O7 1.97 Å | 0.00 |
| 2 | C1-C2-O4-C5 174°; C2-O4-C5-C6 -74°; O4-C5-C6-O7 -2°; C5-C6-C8-C9 162°; C8-C9-C10-O11 70°; hydrogen bond O11-H···O7 1.99 Å | 0.20 |
| 3 | C1-C2-O4-C5 179°; C2-O4-C5-C6 69°; O4-C5-C6-O7 -161°; C5-C6-C8-C9 -157°; C8-C9-C10-O11 -76°; hydrogen bond O11-H···O7 2.01 Å | 0.67 |
| 4 | C1-C2-O4-C5 177°; C2-O4-C5-C6 -64°; O4-C5-C6-O7 158°; C5-C6-C8-C9 127°; C8-C9-C10-O11 -111°; hydrogen bond O11-H···O3 2.10 Å | 0.88 |
| 5 | C1-C2-O4-C5 172°; C2-O4-C5-C6 -75°; O4-C5-C6-O7 0°; C5-C6-C8-C9 179°; C8-C9-C10-O11 -179° | 0.90 |

### N#C[C@H]1CC(=O)N(S)C1

| conformer | shape | ΔE (kcal/mol) |
| --- | --- | --- |
| 1 | C5-N7-S8-H13 78° | 0.00 |
| 2 | C5-N7-S8-H13 -77° | 0.78 |

15
N#C[C@H]1CC(=O)N(S)C1 conformer 1, 0.00 kcal/mol
N 1.297 3.111 -0.905
C 0.719 2.244 -0.404
C 0.000 1.133 0.208
C -1.052 0.490 -0.702
C -1.120 -0.951 -0.223
O -1.957 -1.768 -0.501
N -0.009 -1.162 0.579
S 0.392 -2.672 1.206
C 0.924 -0.044 0.568
H -0.479 1.491 1.119
H -0.724 0.483 -1.742
H -2.028 0.961 -0.652
H 0.941 -3.208 0.102
H 1.397 0.075 1.538
H 1.699 -0.181 -0.190

15
N#C[C@H]1CC(=O)N(S)C1 conformer 2, 0.78 kcal/mol
N 2.078 -1.736 1.736
C 1.701 -1.002 0.926
C 1.217 -0.075 -0.099
C 0.312 -0.795 -1.109
C -1.096 -0.613 -0.566
O -2.095 -1.163 -0.947
N -1.022 0.344 0.433
S -2.379 0.941 1.229
C 0.284 0.980 0.522
H 2.081 0.390 -0.569
H 0.359 -0.310 -2.085
H 0.538 -1.848 -1.237
H -2.820 1.776 0.273
H 0.311 1.904 -0.062
H 0.530 1.208 1.555